Bond lengths and angles, computed (gas phase, atoms numbered as in the SMILES, hydrogens last)

CC[C@H](C)OC(F)(F)F

{"bond": "C1-C2", "length_angstrom": 1.520}
{"bond": "C2-C3", "length_angstrom": 1.514}
{"bond": "C3-C4", "length_angstrom": 1.512}
{"bond": "C3-O5", "length_angstrom": 1.456}
{"bond": "O5-C6", "length_angstrom": 1.330}
{"bond": "C6-F7", "length_angstrom": 1.342}
{"bond": "C6-F8", "length_angstrom": 1.342}
{"bond": "C6-F9", "length_angstrom": 1.322}

{"angle": "C1-C2-C3", "value_degrees": 113.3}
{"angle": "C2-C3-C4", "value_degrees": 113.2}
{"angle": "C2-C3-O5", "value_degrees": 106.6}
{"angle": "C4-C3-O5", "value_degrees": 108.6}
{"angle": "C3-O5-C6", "value_degrees": 116.0}
{"angle": "O5-C6-F7", "value_degrees": 113.0}
{"angle": "O5-C6-F8", "value_degrees": 112.8}
{"angle": "O5-C6-F9", "value_degrees": 108.7}
{"angle": "F7-C6-F8", "value_degrees": 106.0}
{"angle": "F7-C6-F9", "value_degrees": 108.1}
{"angle": "F8-C6-F9", "value_degrees": 108.0}

O=C1C[C@H]1F

{"bond": "O1=C2", "length_angstrom": 1.194}
{"bond": "C2-C3", "length_angstrom": 1.477}
{"bond": "C3-C4", "length_angstrom": 1.548}
{"bond": "C4-F5", "length_angstrom": 1.359}
{"bond": "C4-C2", "length_angstrom": 1.473}

{"angle": "O1-C2-C3", "value_degrees": 147.6}
{"angle": "O1-C2-C4", "value_degrees": 148.6}
{"angle": "C3-C2-C4", "value_degrees": 63.3}
{"angle": "C2-C3-C4", "value_degrees": 58.2}
{"angle": "C3-C4-F5", "value_degrees": 118.5}
{"angle": "C3-C4-C2", "value_degrees": 58.5}
{"angle": "F5-C4-C2", "value_degrees": 120.2}